**Electron affinities of radicals (calculated, gas phase, 298.15 K, from a machine-learned potential, ±0.5 kcal/mol)**

radical,anion,electron affinity (kcal/mol)
C[CH]S(=O)(=O)NCC,C[CH-]S(=O)(=O)NCC,42.5
CC[CH]S(=O)(=O)NCc1ccccc1,CC[CH-]S(=O)(=O)NCc1ccccc1,47.1
CC[N]S(=O)(=O)CC,CC[N-]S(=O)(=O)CC,65.9
CCNS(=O)(=O)[CH]C#N,CCNS(=O)(=O)[CH-]C#N,71.3
CCCS(=O)(=O)[N]Cc1ccccc1,CCCS(=O)(=O)[N-]Cc1ccccc1,71.4
CCNS(=O)(=O)[CH]C(=O)OC,CCNS(=O)(=O)[CH-]C(=O)OC,71.6
CC[N]S(=O)(=O)CC(=O)OC,CC[N-]S(=O)(=O)CC(=O)OC,73.2
CC[N]S(=O)(=O)CC#N,CC[N-]S(=O)(=O)CC#N,80.6